**Computed geometry (isolated molecules, Å, at the energy minimum)**

45
C16H24N2OS2
H 0.671 -0.198 1.212
H -2.564 1.564 -0.787
N -0.825 2.118 0.214
C 1.915 -2.338 -1.478
S -0.967 2.014 -2.496
H -0.951 1.912 4.677
C -1.188 1.827 3.629
C 0.901 -1.533 -2.298
C 2.130 -1.782 1.037
H 1.548 2.362 1.960
H -0.249 4.147 0.269
C 2.652 -1.553 -0.382
H 1.443 -3.214 -1.034
C -0.421 -1.959 0.596
C -0.538 2.363 2.497
C 0.210 3.162 0.418
H -0.391 0.096 -3.600
H -1.250 -2.141 1.281
C -0.978 -1.107 -0.541
H 2.645 -0.484 -0.614
H -0.109 -2.940 0.235
H -2.961 -1.980 -0.751
H 2.827 -1.313 1.736
H 0.567 -1.435 2.435
H 3.703 -1.849 -0.387
H -1.725 -2.741 -1.771
H 2.646 -2.730 -2.187
N -2.267 1.140 3.313
H 2.170 -2.856 1.244
C -0.849 0.204 -2.617
S -2.480 -0.618 -2.662
C -1.742 2.273 -0.897
C 0.011 -0.529 -1.559
C 0.675 3.015 1.895
C 0.725 -1.281 1.366
C -2.067 -1.797 -1.346
C -1.303 1.899 1.482
H 1.012 3.038 -0.305
H -2.156 3.287 -0.937
H 1.462 -0.951 -3.035
H -1.451 -0.248 -0.064
H 0.274 -2.219 -2.876
H 0.641 0.212 -1.067
H 0.942 3.981 2.316
O -2.340 1.181 1.877

Structure: c1noc2c1CCN2CS[C@@H]1SC[C@H]2CCCCCC[C@H]21

19
C6H9N3O
H -2.965 -0.126 -1.867
N -0.160 -0.960 -1.282
C -0.984 0.340 0.657
O -2.143 0.952 0.996
H 1.788 -1.473 0.402
N -3.061 0.799 -0.029
C 0.111 0.314 1.658
H -0.053 1.111 2.383
H 1.773 -1.039 -1.971
N 1.861 -0.535 0.031
C -2.441 0.117 -0.957
H 2.242 0.436 1.816
C 1.495 0.463 1.023
C -1.109 -0.207 -0.584
C 1.211 -0.448 -1.249
H 1.570 1.440 0.543
H 1.250 0.604 -1.551
H 0.072 -0.632 2.207
H -0.458 -1.158 -2.225

Structure: c1noc2c1NCNCC2